Calculated vibrations (gas phase, harmonic)

c1cnc(C2CCC2)nc1, C8H10N2

Harmonic vibrations (cm^-1): 38, 115, 116, 252, 276, 370, 403, 537, 562, 641, 679, 773, 777, 814, 833, 899, 938, 941, 955, 1003, 1006, 1006, 1034, 1051, 1092, 1100, 1147, 1202, 1209, 1243, 1259, 1261, 1264, 1288, 1289, 1318, 1390, 1467, 1476, 1481, 1491, 1517, 1609, 1623, 3066, 3069, 3072, 3102, 3120, 3132, 3142, 3172, 3175, 3221
Zero-point energy: 442.7 kJ/mol
Entropy at 298.15 K (vibrations below 60 cm^-1 counted as 60): 377.0 J/(mol K)
Rotational constants (GHz): 3.800, 0.845, 0.774

c1coc(-c2nccc(C3CCC3)n2)c1, C12H12N2O

Harmonic vibrations (cm^-1): 34, 56, 72, 98, 123, 142, 236, 245, 307, 356, 363, 454, 456, 575, 609, 633, 656, 715, 716, 760, 789, 800, 816, 842, 856, 894, 900, 900, 927, 942, 953, 967, 1003, 1004, 1026, 1040, 1048, 1104, 1113, 1126, 1153, 1206, 1210, 1216, 1244, 1256, 1258, 1260, 1262, 1285, 1286, 1344, 1400, 1416, 1433, 1480, 1480, 1491, 1516, 1534, 1606, 1617, 1635, 3067, 3070, 3070, 3073, 3121, 3133, 3142, 3171, 3209, 3263, 3281, 3291
Zero-point energy: 575.0 kJ/mol
Entropy at 298.15 K (vibrations below 60 cm^-1 counted as 60): 462.8 J/(mol K)
Rotational constants (GHz): 1.079, 0.392, 0.301

c1csc(-c2ccncn2)c1, C8H6N2S

Harmonic vibrations (cm^-1): 48, 100, 138, 242, 319, 371, 408, 460, 554, 596, 635, 674, 723, 736, 768, 788, 842, 855, 876, 921, 981, 1003, 1013, 1020, 1078, 1100, 1102, 1188, 1206, 1262, 1314, 1335, 1397, 1422, 1464, 1501, 1577, 1592, 1627, 3180, 3190, 3211, 3217, 3228, 3252
Zero-point energy: 326.1 kJ/mol
Entropy at 298.15 K (vibrations below 60 cm^-1 counted as 60): 385.6 J/(mol K)
Rotational constants (GHz): 2.934, 0.629, 0.518

C=CCc1cnc[nH]1, C6H8N2

Harmonic vibrations (cm^-1): 55, 81, 160, 290, 367, 410, 538, 590, 657, 678, 774, 826, 849, 913, 932, 940, 948, 1020, 1026, 1110, 1121, 1139, 1230, 1257, 1283, 1316, 1333, 1387, 1448, 1457, 1483, 1515, 1622, 1692, 3034, 3087, 3141, 3157, 3237, 3255, 3262, 3662
Zero-point energy: 348.6 kJ/mol
Entropy at 298.15 K (vibrations below 60 cm^-1 counted as 60): 358.8 J/(mol K)
Rotational constants (GHz): 5.965, 1.263, 1.102